**Conformers of CC(=O)c1cc(C(=O)O)nc(C(F)(F)F)n1, calculated (isolated molecules, atoms numbered as in the SMILES, hydrogens last, from a machine-learned potential, ±0.1 kcal/mol)**

conformer,shape,relative energy (kcal/mol)
1,C1-C2-C4-C5 180°; C5-C6-C7-O8 0°; C6-C7-O9-H21 0°; N10-C11-C12-F13 -1°; hydrogen bond O9-H···N10 2.03 Å,0.00
2,C1-C2-C4-C5 180°; C5-C6-C7-O8 1°; C6-C7-O9-H21 -180°; N10-C11-C12-F13 47°,2.16
3,C1-C2-C4-C5 180°; C5-C6-C7-O8 180°; C6-C7-O9-H21 180°; N10-C11-C12-F13 -72°,3.25
4,C1-C2-C4-C5 1°; C5-C6-C7-O8 0°; C6-C7-O9-H21 0°; N10-C11-C12-F13 0°; hydrogen bond O9-H···N10 2.04 Å,4.85
5,C1-C2-C4-C5 -3°; C5-C6-C7-O8 -1°; C6-C7-O9-H21 -180°; N10-C11-C12-F13 -92°,7.32